Vibrations (computed, isolated molecules, harmonic)

CCNCF, C3H8FN:

Frequencies (harmonic, cm-1): 79, 151, 248, 308, 380, 577, 730, 818, 889, 934, 1043, 1074, 1152, 1220, 1242, 1291, 1336, 1392, 1416, 1427, 1497, 1508, 1519, 1528, 1533, 3018, 3042, 3067, 3080, 3116, 3134, 3146, 3552
Zero-point energy: 3.127 eV
Entropy at 298.15 K (vibrations below 60 cm^-1 counted as 60): 322.9 J/(mol K)
Rotational constants (GHz): 14.222, 2.446, 2.275

CCNCN, C3H10N2:

Frequencies (harmonic, cm-1): 81, 136, 243, 256, 330, 387, 535, 764, 821, 861, 892, 940, 1030, 1086, 1138, 1161, 1193, 1272, 1301, 1379, 1401, 1410, 1422, 1486, 1503, 1508, 1514, 1529, 1670, 2948, 2981, 3039, 3058, 3086, 3113, 3132, 3509, 3513, 3598
Zero-point energy: 3.796 eV
Entropy at 298.15 K (vibrations below 60 cm^-1 counted as 60): 331.0 J/(mol K)
Rotational constants (GHz): 13.476, 2.429, 2.277

CCNCOC, C4H11NO:

Frequencies (harmonic, cm-1): 68, 95, 152, 227, 241, 296, 349, 444, 624, 724, 815, 885, 929, 1030, 1064, 1121, 1149, 1183, 1193, 1199, 1249, 1302, 1348, 1388, 1416, 1424, 1477, 1493, 1497, 1501, 1507, 1515, 1520, 1534, 2988, 3001, 3022, 3038, 3043, 3060, 3111, 3113, 3131, 3139, 3541
Zero-point energy: 4.224 eV
Entropy at 298.15 K (vibrations below 60 cm^-1 counted as 60): 358.8 J/(mol K)
Rotational constants (GHz): 7.369, 1.841, 1.694

CCNC[N+](=O)[O-], C3H8N2O2:

Frequencies (harmonic, cm-1): 49, 67, 135, 244, 286, 304, 391, 543, 561, 680, 747, 823, 874, 893, 1021, 1076, 1152, 1194, 1251, 1284, 1330, 1350, 1400, 1409, 1428, 1485, 1498, 1508, 1526, 1531, 1618, 3005, 3044, 3067, 3097, 3120, 3136, 3168, 3556
Zero-point energy: 3.401 eV
Entropy at 298.15 K (vibrations below 60 cm^-1 counted as 60): 365.9 J/(mol K)
Rotational constants (GHz): 6.295, 1.401, 1.314

CN(C)CNCBr, C4H11BrN2:

Frequencies (harmonic, cm-1): 52, 76, 120, 197, 244, 271, 299, 386, 387, 424, 498, 544, 750, 874, 916, 1036, 1070, 1072, 1099, 1126, 1178, 1199, 1232, 1273, 1282, 1325, 1339, 1422, 1441, 1470, 1492, 1494, 1501, 1509, 1514, 1522, 1527, 2928, 2946, 2951, 3033, 3082, 3091, 3126, 3130, 3146, 3211, 3556
Zero-point energy: 4.300 eV
Entropy at 298.15 K (vibrations below 60 cm^-1 counted as 60): 396.7 J/(mol K)
Rotational constants (GHz): 4.615, 0.612, 0.556

CN(C)CNCC1CC1, C7H16N2:

Frequencies (harmonic, cm-1): 45, 60, 74, 124, 190, 246, 252, 296, 328, 376, 399, 410, 450, 583, 753, 785, 824, 843, 876, 922, 942, 1001, 1026, 1049, 1065, 1069, 1076, 1120, 1129, 1141, 1175, 1187, 1201, 1207, 1224, 1248, 1277, 1315, 1324, 1357, 1424, 1434, 1437, 1466, 1473, 1491, 1495, 1498, 1510, 1515, 1516, 1521, 1525, 2920, 2928, 2931, 2937, 2968, 3075, 3085, 3087, 3123, 3137, 3148, 3148, 3171, 3226, 3241, 3536
Zero-point energy: 6.257 eV
Entropy at 298.15 K (vibrations below 60 cm^-1 counted as 60): 422.9 J/(mol K)
Rotational constants (GHz): 4.452, 0.630, 0.622